**Heats of reaction, computed (isolated molecules, 298.15 K, from a machine-learned potential, ±0.7 kcal/mol)**

{"reaction": "NC(C(=O)NCF)C(F)(F)F + O -> NC(C(=O)O)C(F)(F)F + NCF", "type": "hydrolysis of the C(=O)-N bond", "heat_of_reaction_kcal_per_mol": 3.2}
{"reaction": "NC(C(=O)NCF)C(F)(F)F + ClCl -> NC(C(=O)NC(F)Cl)C(F)(F)F + Cl", "type": "chlorination of a saturated carbon", "heat_of_reaction_kcal_per_mol": -28.9}
{"reaction": "NC(C(=O)NCF)C(F)(F)F + C -> CC(=O)NCF + NCC(F)(F)F", "type": "exchange of groups with methane", "heat_of_reaction_kcal_per_mol": 0.7}
{"reaction": "NC(C(=O)NCF)C(F)(F)F + C -> CC(N)C(=O)NCF + FC(F)F", "type": "exchange of groups with methane", "heat_of_reaction_kcal_per_mol": 3.4}
{"reaction": "NC(C(=O)NCO)[N+](=O)[O-] + ClCl -> NC(Cl)(C(=O)NCO)[N+](=O)[O-] + Cl", "type": "chlorination of a saturated carbon", "heat_of_reaction_kcal_per_mol": -25.1}
{"reaction": "NC(C(=O)NCO)[N+](=O)[O-] -> NC(C(=O)NC=O)[N+](=O)[O-] + [H][H]", "type": "loss of hydrogen from the alcohol", "heat_of_reaction_kcal_per_mol": 13.1}
{"reaction": "NC(C(=O)NCO)[N+](=O)[O-] + O -> NC(C(=O)O)[N+](=O)[O-] + NCO", "type": "hydrolysis of the C(=O)-N bond", "heat_of_reaction_kcal_per_mol": 9.5}
{"reaction": "NC(C(=O)NCO)[N+](=O)[O-] + 3 [H][H] -> NC(N)C(=O)NCO + 2 O", "type": "reduction of the nitro group with hydrogen", "heat_of_reaction_kcal_per_mol": -107.8}
{"reaction": "NC(C(=O)NCOC(F)(F)F)C1CO1 + O -> NC(C(=O)NCOC(F)(F)F)C(O)CO", "type": "opening of the epoxide with water", "heat_of_reaction_kcal_per_mol": -25.2}
{"reaction": "NC(C(=O)NCOC(F)(F)F)C1CO1 + C -> CC(N)C1CO1 + O=CNCOC(F)(F)F", "type": "exchange of groups with methane", "heat_of_reaction_kcal_per_mol": 10.8}
{"reaction": "NC(C(=O)NCOC(F)(F)F)C1CO1 + C -> CC1CO1 + NCC(=O)NCOC(F)(F)F", "type": "exchange of groups with methane", "heat_of_reaction_kcal_per_mol": 4.3}
{"reaction": "NC(C(=O)NCOC(F)(F)F)C1CO1 + O -> NC(C(=O)O)C1CO1 + NCOC(F)(F)F", "type": "hydrolysis of the C(=O)-N bond", "heat_of_reaction_kcal_per_mol": 4.0}